**House of single atoms of Si, Si16, calculated**

Start (Å):
Si -4.68 -0.03 -0.02
Si -2.58 0.04 -0.00
Si -0.42 -0.05 -0.03
Si 1.82 0.05 -0.01
Si 4.08 -0.04 0.08
Si 4.76 1.65 0.05
Si 4.67 3.85 0.00
Si 4.77 6.06 -0.01
Si 3.31 7.66 0.07
Si 1.79 9.34 0.05
Si 0.24 10.82 0.03
Si -1.37 9.71 0.12
Si -2.92 8.23 0.01
Si -4.51 6.57 -0.03
Si -4.74 4.42 0.03
Si -4.71 2.25 0.05

Relaxed: Si16
Energy released: 1973 kJ/mol, ±2%

---

**Ladder of single atoms of S and Zn, Zn9S8**

Start (Å):
S -0.01 0.01 0.06
S -0.04 1.92 0.07
Zn -0.09 3.93 -0.01
Zn -0.00 6.18 -0.02
Zn 0.02 8.01 0.01
Zn -0.05 10.06 -0.02
Zn 0.09 12.08 0.07
Zn 4.17 -0.04 0.03
S 4.15 2.02 -0.06
S 4.14 3.99 -0.03
S 4.21 6.12 -0.04
S 4.27 8.12 0.01
Zn 4.16 10.02 -0.09
S 4.15 12.18 -0.14
Zn 2.17 2.24 -0.14
Zn 2.13 6.38 -0.07
S 2.05 10.35 -0.02

Relaxed: Zn9S8
Energy released: 396 kcal/mol, ±2%

Heated to 2200 K, 1.5 ps at each temperature: Zn7S8 and 2 Zn

---

**Spiral of single atoms of Ca, Ca29**

Start (Å):
Ca -0.68 1.40 -0.08
Ca -2.33 -0.07 -0.02
Ca -1.76 -2.35 0.09
Ca 0.30 -3.41 0.01
Ca 2.46 -2.90 0.08
Ca 4.02 -1.33 0.04
Ca 4.49 0.81 -0.03
Ca 3.82 3.20 0.05
Ca 2.12 4.80 -0.07
Ca -0.02 5.60 -0.01
Ca -2.26 5.35 -0.05
Ca -4.24 4.26 -0.03
Ca -5.79 2.65 0.15
Ca -6.54 0.51 -0.05
Ca -6.62 -1.87 0.04
Ca -5.95 -4.11 -0.13
Ca -4.44 -5.78 -0.05
Ca -2.51 -6.97 0.04
Ca -0.38 -7.65 -0.05
Ca 1.97 -7.68 0.06
Ca 4.12 -6.96 -0.05
Ca 6.07 -5.58 -0.01
Ca 7.63 -3.99 0.08
Ca 8.46 -1.85 0.05
Ca 8.96 0.55 -0.01
Ca 8.81 2.69 -0.01
Ca 7.99 4.86 -0.02
Ca 6.58 6.75 -0.06
Ca 4.99 8.42 -0.07

Relaxed: Ca29
Energy released: 2080 kcal/mol, ±2%

Relaxed positions (Å):
Ca -0.41 2.58 0.19
Ca -3.37 1.66 2.26
Ca -1.41 -0.92 0.29
Ca -0.03 0.44 -2.99
Ca 3.86 -3.60 -0.14
Ca 3.91 -5.45 2.97
Ca 4.72 -1.35 2.61
Ca 2.25 -0.12 0.12
Ca 2.59 3.06 -2.04
Ca 2.79 3.19 2.04
Ca -0.72 4.38 3.30
Ca -1.05 4.30 -2.94
Ca -3.03 5.04 0.27
Ca -3.57 1.57 -1.59
Ca -4.96 -1.51 0.44
Ca -2.99 -2.10 -2.78
Ca -2.25 -4.47 0.22
Ca 0.37 0.56 3.34
Ca 0.70 -3.17 -1.96
Ca 0.95 -3.11 2.18
Ca 1.19 -6.32 0.28
Ca 4.81 -7.18 -0.39
Ca 7.10 -4.64 1.15
Ca 5.88 -4.45 -2.92
Ca 6.92 -1.53 -0.78
Ca 3.90 -0.81 -3.02
Ca 5.54 1.78 -0.10
Ca 4.71 5.56 -0.18
Ca 0.85 5.97 0.04

---

**Spring of single atoms of H and O, H12O13**

Start (Å):
O 1.47 -0.06 0.06
H 1.07 0.83 0.19
O 0.46 1.27 0.37
H -0.42 1.30 0.69
O -1.11 0.82 0.85
H -1.29 -0.06 0.89
O -0.95 -0.78 1.08
H -0.28 -1.27 1.24
O 0.65 -1.29 1.48
H 1.24 -0.47 1.60
O 1.33 0.25 1.75
H 0.99 0.98 2.03
O 0.10 1.38 2.30
H -0.70 1.11 2.42
O -1.24 0.45 2.62
H -1.30 -0.30 2.70
O -0.79 -1.06 2.81
H -0.05 -1.40 3.03
O 0.82 -1.05 3.36
H 1.31 -0.39 3.52
O 1.39 0.49 3.65
H 0.73 1.13 3.89
O -0.17 1.39 3.94
H -0.94 1.01 4.19
O -1.36 0.22 4.32

Relaxed: 4 H2O2, HO2 and 3 HO
Energy released: 2003 kcal/mol, ±2%

Heated to 2200 K, 1.5 ps at each temperature: 5 H2O2, HO2 and HO

---

**Wheel of single atoms of C and F, C22F4**

Start (Å):
C 3.74 0.02 -0.04
C 3.33 1.25 -0.05
C 2.67 2.30 -0.01
C 1.84 3.31 -0.07
C 0.68 3.66 0.01
C -0.56 3.55 -0.04
C -1.88 3.18 0.04
C -2.73 2.35 -0.09
C -3.34 1.20 0.00
C -3.79 -0.04 0.01
C -3.44 -1.26 -0.04
C -2.81 -2.30 -0.06
C -1.87 -3.26 -0.04
C -0.67 -3.45 -0.01
C 0.64 -3.50 0.03
C 1.80 -3.22 0.06
C 2.74 -2.25 0.03
C 3.30 -1.20 -0.01
F -1.28 0.10 0.03
F 0.07 0.02 -0.02
F 1.21 -0.06 0.05
F 2.40 -0.02 0.06
C 0.01 -2.46 -0.03
C -0.03 -1.29 -0.04
C 0.00 1.29 0.02
C -0.06 2.46 -0.01

Relaxed: C22F4
Energy released: 1594 kcal/mol, ±2%

Relaxed positions (Å):
C 4.29 -0.81 -0.24
C 3.46 0.19 -0.43
C 2.70 1.16 -0.60
C 1.77 2.12 -0.72
C 0.91 2.99 -0.79
C -1.51 3.30 -0.85
C -2.56 2.65 -0.85
C -3.74 2.04 -0.88
C -4.41 0.91 -0.67
C -3.77 -0.24 -0.17
C -3.05 -1.14 0.23
C -2.17 -2.09 0.62
C -1.29 -2.88 0.94
C -0.20 -3.67 1.23
C 1.10 -3.85 1.21
C 2.35 -3.38 0.89
C 3.41 -2.87 0.57
C 4.49 -2.07 0.14
F -5.72 0.82 -0.92
F -1.03 6.05 -0.77
F 1.11 5.80 -0.74
F 5.70 -2.63 0.13
C 0.29 -4.95 1.77
C 0.11 -6.13 2.30
C -0.05 5.20 -0.78
C -0.21 3.86 -0.82

---

**Wheel of single atoms of C and O, C22O5**

Start (Å):
C (3.90, 0.16, -0.06); C (3.48, 1.27, 0.11); C (2.85, 2.37, 0.00); C (1.83, 3.35, -0.08); C (0.61, 3.67, -0.09); C (-0.64, 3.61, 0.03); C (-1.91, 3.10, 0.02); C (-2.81, 2.50, -0.02); C (-3.52, 1.27, 0.06); C (-3.89, -0.00, 0.02); C (-3.48, -1.33, -0.03); C (-2.81, -2.34, 0.02); C (-1.94, -3.40, -0.03); C (-0.58, -3.64, -0.01); C (0.68, -3.60, 0.01); C (1.98, -3.32, 0.09); C (2.91, -2.35, -0.11); C (3.55, -1.27, 0.06); O (-2.63, -0.07, -0.06); O (-1.25, 0.13, 0.03); O (-0.02, -0.04, 0.02); O (1.27, 0.06, -0.00); O (2.59, -0.00, 0.02); C (-0.04, -2.56, 0.14); C (0.06, -1.25, -0.00); C (-0.04, 1.23, -0.07); C (-0.00, 2.57, -0.00)

Relaxed: C22O5
Energy released: 5729 kJ/mol, ±2%

Relaxed positions (Å):
C 3.83 0.48 2.77
C 3.76 1.86 3.23
C 2.56 2.45 2.67
C 1.46 2.47 2.07
C 0.36 2.52 1.38
C -1.47 2.02 -0.20
C -2.20 1.81 -1.21
C -2.93 1.44 -2.20
C -3.35 0.59 -3.15
C -4.36 -0.45 -3.04
C -3.20 -1.17 -3.54
C -2.57 -2.25 -3.07
C -1.54 -2.63 -2.37
C -0.59 -2.80 -1.56
C 1.46 -2.79 -0.08
C 2.34 -2.27 0.73
C 3.08 -1.60 1.50
C 3.54 -0.56 2.20
O -2.44 -0.05 -4.04
O -1.05 0.29 2.69
O -0.76 -0.74 0.74
O 0.70 0.06 -0.81
O 4.56 2.42 3.95
C 0.32 -2.30 -0.68
C 0.11 -0.84 -0.30
C -0.83 0.41 1.53
C -0.64 1.75 0.85

Heated to 2200 K, 1.5 ps at each temperature: C18, CO2 (carbon dioxide) and 3 CO (carbon monoxide)